Conformers, calculated (isolated molecules, atoms numbered as in the SMILES, hydrogens last, machine-learned potential, ±0.004 eV)

**CO[C@]12CCC[C@@H]1CCS[C@H]1[C@@H](C(C)(C)C)C[C@H]12**

conformer: shape, energy above the lowest (eV)
1: C1-O2-C3-C4 -68°; C11-C12-C13-C14 -52°, 0.000
2: C1-O2-C3-C4 -49°; C11-C12-C13-C14 -170°, 0.006
3: C1-O2-C3-C4 -70°; C11-C12-C13-C14 -51°, 0.013
4: C1-O2-C3-C4 56°; C11-C12-C13-C14 72°, 0.091

**CO[C@]12CCC[C@H]1CN(C(=O)O[C@H]1CCCC[C@@H]3S[C@H]13)CCS2**

1: C1-O2-C3-C4 -54°; C8-N9-C10-O11 -168°; N9-C10-O12-C13 -177°; C10-O12-C13-C14 81°, 0.000
2: C1-O2-C3-C4 -53°; C8-N9-C10-O11 11°; N9-C10-O12-C13 176°; C10-O12-C13-C14 -60°, 0.104
3: C1-O2-C3-C4 -58°; C8-N9-C10-O11 -9°; N9-C10-O12-C13 -179°; C10-O12-C13-C14 81°, 0.142
4: C1-O2-C3-C4 -56°; C8-N9-C10-O11 6°; N9-C10-O12-C13 -177°; C10-O12-C13-C14 78°, 0.223

**CO[C@]12CCC[C@H]1CN(C(=O)O[C@@H]1CCCC[C@H]3S[C@H]13)CCS2**

1: C1-O2-C3-C4 -57°; C8-N9-C10-O11 -172°; N9-C10-O12-C13 -179°; C10-O12-C13-C14 -76°, 0.000
2: C1-O2-C3-C4 -56°; C8-N9-C10-O11 6°; N9-C10-O12-C13 -174°; C10-O12-C13-C14 -81°, 0.027
3: C1-O2-C3-C4 -178°; C8-N9-C10-O11 -169°; N9-C10-O12-C13 -175°; C10-O12-C13-C14 -154°, 0.037
4: C1-O2-C3-C4 -51°; C8-N9-C10-O11 -6°; N9-C10-O12-C13 -175°; C10-O12-C13-C14 -90°, 0.170
5: C1-O2-C3-C4 -56°; C8-N9-C10-O11 -170°; N9-C10-O12-C13 -178°; C10-O12-C13-C14 -83°, 0.173